Geometry and vibrations (calculated, gas phase, Å, at the energy minimum)

CP(C)[C@H]1CC[C@@H]1C(C)(C)C, C10H21P:

32
C10H21P
H 0.4533 -0.4468 -3.6072
C 0.5457 0.1835 -0.7846
C -0.3945 -0.5613 1.5586
H 2.6315 1.0058 -1.0472
C -1.7533 0.8301 -2.2450
H 0.3686 1.1227 -4.4332
H 1.8024 0.7022 -3.5003
C 0.7173 0.6103 -3.5375
H -0.9818 -0.7736 3.6349
C -1.7352 -1.0620 1.0241
H 1.5552 -1.4232 2.0158
C 0.5858 -1.7321 1.6241
H 1.5963 2.1816 0.8494
C 1.5400 1.0975 0.9188
H -2.2151 1.3603 -3.0774
C 0.1038 0.5750 0.6565
H -2.4693 -0.2546 1.0023
H 0.2861 -0.8289 -1.1056
H -0.6561 1.3625 0.6809
H 0.3361 0.3718 3.3835
H -2.3207 1.0614 -1.3441
P -0.0160 1.3944 -2.0460
H 2.5416 -0.5351 -0.1806
H -1.8110 -0.2439 -2.4327
C -0.5993 -0.0014 2.9657
H -1.3162 0.8211 2.9526
H -2.1280 -1.8585 1.6579
H -1.6370 -1.4572 0.0122
H 0.1930 -2.5057 2.2854
C 2.0241 0.4032 -0.3722
H 2.0118 0.7828 1.8479
H 0.7408 -2.1817 0.6429

Frequencies (harmonic, cm-1): 58, 79, 90, 135, 180, 191, 204, 217, 228, 237, 264, 272, 286, 286, 305, 353, 364, 403, 456, 488, 678, 701, 713, 726, 734, 822, 838, 870, 897, 905, 947, 949, 952, 958, 962, 968, 996, 1019, 1048, 1059, 1074, 1109, 1179, 1208, 1229, 1250, 1263, 1274, 1280, 1293, 1305, 1313, 1327, 1367, 1399, 1401, 1427, 1464, 1468, 1476, 1478, 1479, 1487, 1490, 1491, 1500, 1512, 1515, 1524, 3014, 3020, 3022, 3023, 3025, 3030, 3032, 3055, 3070, 3096, 3099, 3101, 3103, 3106, 3106, 3109, 3110, 3110, 3124, 3125, 3128
Zero-point energy: 181.6 kcal/mol
Entropy at 298.15 K (vibrations below 60 cm^-1 counted as 60): 484.2 J/(mol K)
Rotational constants (GHz): 1.532, 0.619, 0.533

CP(C)[C@H]1CC[C@H]1CC#N, C8H14NP:

24
C8H14NP
H -1.2188 -1.0888 -1.7469
H -2.0330 -0.0394 1.0025
H 2.8529 1.5140 1.6424
C -1.0240 -0.9390 -0.6840
H -3.0673 -1.0307 -0.0166
C 2.5081 0.8174 0.8790
H 0.7458 0.2836 -1.3677
C 0.1760 2.2944 0.5681
H 0.6112 2.5872 -0.3888
H 2.7727 1.2121 -0.1035
C 0.3938 -0.3127 -0.5234
C -2.2486 -0.3097 -0.0329
H 0.5094 2.9919 1.3363
C -0.4837 -2.2396 -0.0628
H 1.7290 -1.9631 0.2912
H -0.6274 -2.2391 1.0176
C -2.7069 0.8809 -0.7479
H 3.0222 -0.1292 1.0342
N -3.0432 1.8198 -1.3334
P 0.6924 0.6002 1.0533
H -0.8381 -3.1808 -0.4763
C 0.9369 -1.7668 -0.4290
H 1.2473 -2.1340 -1.4058
H -0.9068 2.3713 0.4943

Frequencies (harmonic, cm-1): 52, 74, 106, 145, 159, 187, 201, 213, 237, 275, 317, 339, 376, 441, 510, 644, 681, 705, 729, 781, 829, 873, 886, 893, 926, 937, 951, 967, 988, 1027, 1057, 1094, 1147, 1186, 1211, 1237, 1266, 1273, 1285, 1300, 1320, 1326, 1338, 1396, 1465, 1468, 1475, 1480, 1482, 1486, 1505, 2294, 3026, 3029, 3044, 3048, 3060, 3066, 3067, 3096, 3113, 3114, 3116, 3130, 3133, 3138
Zero-point energy: 128.3 kcal/mol
Entropy at 298.15 K (vibrations below 60 cm^-1 counted as 60): 446.5 J/(mol K)
Rotational constants (GHz): 1.454, 0.949, 0.643

CP(C)[C@H]1CC[C@H]1CCl, C7H14ClP:

23
C7H14ClP
H -0.1958 -2.3350 -0.2052
H -1.1098 -2.9019 1.2022
C -1.5257 1.0977 0.4861
H 2.2031 -1.4120 -0.5635
H 2.7444 -0.3586 -1.8719
C -0.3591 -2.1932 0.8609
C -2.1361 -0.3091 0.6433
H 2.7085 0.2457 -0.2027
H 1.4686 2.4057 -0.8690
C 2.1970 -0.3876 -0.9298
C 0.8512 1.9377 -1.6380
H -0.0703 2.5060 -1.7503
Cl 1.1652 -2.6429 1.6911
H -2.3435 -0.7538 -0.3296
H -0.7353 -0.6389 2.2660
H 0.6563 0.9644 1.0767
C -0.1121 0.4495 0.4964
P 0.4790 0.1845 -1.2319
H -1.8124 1.6715 -0.3932
C -0.7710 -0.7826 1.1850
H -1.6840 1.7068 1.3747
H 1.3838 1.9740 -2.5876
H -3.0020 -0.4279 1.2903

Frequencies (harmonic, cm-1): 56, 88, 119, 145, 187, 192, 207, 221, 237, 284, 328, 356, 465, 624, 680, 706, 729, 752, 779, 831, 873, 888, 892, 926, 949, 969, 988, 1021, 1049, 1085, 1148, 1172, 1207, 1233, 1263, 1265, 1279, 1291, 1309, 1318, 1335, 1391, 1466, 1467, 1476, 1482, 1485, 1494, 1504, 3024, 3026, 3045, 3060, 3066, 3067, 3078, 3111, 3112, 3115, 3130, 3132, 3138, 3139
Zero-point energy: 123.6 kcal/mol
Entropy at 298.15 K (vibrations below 60 cm^-1 counted as 60): 435.8 J/(mol K)
Rotational constants (GHz): 1.526, 0.870, 0.613

CP(C)[C@H]1CC[C@@H]1CCl, C7H14ClP:

23
C7H14ClP
H -3.2160 -1.8579 -0.3683
Cl 2.5158 0.8735 -1.7263
H 1.1052 2.6662 -0.0554
P -1.0449 -1.2263 0.5220
C 2.4692 0.2431 -0.0494
H 3.3430 0.6531 0.4509
H 1.2574 0.1530 1.6714
H -1.3490 2.2618 0.0916
H -0.7682 -3.3416 -0.6410
C -0.1826 0.3228 0.0546
C 0.7900 2.0958 0.8172
H -1.1345 1.4691 1.6659
C -0.2267 -2.3960 -0.6386
H 0.7907 -2.5992 -0.3054
H -0.1275 0.4251 -1.0327
C -2.6112 -0.9522 -0.3995
H 1.0886 2.6203 1.7224
H -3.1784 -0.1536 0.0777
H 2.5798 -0.8351 -0.1314
H -0.1950 -2.0021 -1.6558
H -2.4267 -0.6830 -1.4410
C 1.2030 0.6168 0.6814
C -0.6820 1.6461 0.6897

Frequencies (harmonic, cm-1): 39, 52, 110, 137, 168, 190, 207, 218, 234, 262, 331, 369, 498, 597, 677, 692, 728, 738, 795, 824, 864, 881, 902, 932, 947, 964, 992, 1027, 1052, 1088, 1138, 1194, 1214, 1234, 1261, 1266, 1276, 1311, 1313, 1315, 1330, 1384, 1465, 1468, 1477, 1478, 1486, 1487, 1507, 3022, 3024, 3027, 3043, 3057, 3068, 3082, 3110, 3112, 3118, 3121, 3124, 3132, 3140
Zero-point energy: 123.4 kcal/mol
Entropy at 298.15 K (vibrations below 60 cm^-1 counted as 60): 441.8 J/(mol K)
Rotational constants (GHz): 1.655, 0.738, 0.606

CP(C)[C@H]1CC[C@H]1Cc1ccccc1, C13H19P:

33
C13H19P
H 1.2375 -1.2448 2.6342
C 1.3899 -0.8130 0.4847
H -1.9734 1.3080 1.2985
H -2.6893 0.3350 -3.4881
C 1.6725 -1.6844 1.7356
C -2.5346 0.5533 -2.4406
C -1.1976 -1.2207 0.6489
H 0.2796 1.3992 -1.4142
H 1.3470 -3.5330 0.5999
H 2.1632 -0.9837 -0.2707
C 0.1614 -1.7279 0.1776
H 3.6693 0.9014 0.4444
H -1.7627 -1.3950 -2.0069
H 0.0743 -3.2807 1.8093
H -3.2642 2.5696 -2.5855
C 0.7696 -2.7812 1.1351
H 2.7108 -1.9379 1.9368
C -2.0097 -0.4219 -1.6014
H 0.0906 -2.0374 -0.8647
H 3.2337 0.8397 2.1648
P 1.2314 0.9936 0.7893
C 2.9971 1.3009 1.2065
H 2.0456 1.2041 -1.5194
H 1.3407 2.7160 -0.9138
H -2.9226 3.0405 -0.1780
C -2.6691 2.0705 -0.5827
C -2.8613 1.8076 -1.9337
H -1.1143 -0.8298 1.6657
H -1.8744 -2.0794 0.6948
C 1.2296 1.6319 -0.9336
C -1.7957 -0.1643 -0.2451
C -2.1417 1.0904 0.2526
H 3.1664 2.3732 1.2998

Frequencies (harmonic, cm-1): 45, 66, 70, 93, 122, 134, 171, 191, 205, 212, 256, 287, 309, 335, 346, 412, 431, 493, 590, 612, 628, 688, 710, 724, 728, 745, 815, 824, 830, 859, 871, 889, 911, 922, 932, 955, 964, 978, 987, 995, 1004, 1019, 1041, 1051, 1081, 1098, 1145, 1169, 1175, 1201, 1220, 1229, 1245, 1262, 1266, 1283, 1292, 1312, 1327, 1328, 1337, 1358, 1398, 1466, 1466, 1475, 1478, 1481, 1485, 1489, 1503, 1533, 1631, 1653, 3017, 3018, 3020, 3020, 3051, 3056, 3063, 3079, 3106, 3107, 3108, 3122, 3124, 3124, 3169, 3179, 3188, 3195, 3206
Zero-point energy: 179.8 kcal/mol
Entropy at 298.15 K (vibrations below 60 cm^-1 counted as 60): 503.3 J/(mol K)
Rotational constants (GHz): 0.948, 0.461, 0.361

CP(C)[C@H]1CC[C@@H]1Cc1ccccc1, C13H19P:

33
C13H19P
C 0.3061 0.4748 1.9321
C 0.1719 -1.2784 -1.9380
H -2.6504 -1.5621 -3.1588
H 2.7431 -0.6010 1.4679
H -1.7133 -0.7871 3.2379
H 1.8770 3.2858 -1.4518
P -1.3917 -1.7221 -1.0809
H -1.8019 -2.2438 2.2293
H 0.2059 2.6099 0.2322
H 1.0212 -1.4955 -1.2902
C 3.2570 1.7221 -0.9463
C 2.5514 0.2503 0.8262
C -2.5972 -0.9699 -2.2461
C 2.0702 2.4325 -0.8165
H 0.2841 -1.5391 1.1899
H -2.3217 0.0548 -2.5026
H 0.2010 -0.2197 -2.2031
H -3.5876 -0.9672 -1.7914
H 0.7721 0.2072 2.8838
C -1.6700 -1.1642 2.2169
H -3.4523 -1.0504 0.8434
C 1.1266 2.0487 0.1327
C 1.3517 0.9521 0.9630
H -0.4084 1.2765 2.1361
H 4.4220 0.0765 -0.2065
C 3.4974 0.6296 -0.1178
H 3.9918 2.0195 -1.6808
C -1.3823 -0.4077 0.2001
H -1.2083 0.5623 -0.2741
C -2.5852 -0.4812 1.1768
H 0.2742 -1.8781 -2.8420
C -0.4359 -0.7414 1.3865
H -2.9184 0.5063 1.4919

Frequencies (harmonic, cm-1): 36, 38, 53, 83, 109, 126, 177, 186, 192, 226, 229, 278, 323, 341, 350, 384, 412, 507, 584, 629, 678, 696, 711, 717, 730, 753, 807, 821, 827, 860, 869, 880, 915, 918, 934, 956, 961, 976, 987, 1004, 1018, 1022, 1050, 1059, 1070, 1098, 1137, 1164, 1174, 1198, 1199, 1228, 1234, 1260, 1272, 1277, 1285, 1314, 1328, 1331, 1335, 1358, 1380, 1462, 1467, 1475, 1478, 1479, 1486, 1491, 1500, 1532, 1631, 1653, 3020, 3022, 3024, 3032, 3039, 3056, 3065, 3073, 3105, 3108, 3109, 3123, 3123, 3127, 3165, 3168, 3185, 3193, 3206
Zero-point energy: 179.6 kcal/mol
Entropy at 298.15 K (vibrations below 60 cm^-1 counted as 60): 509.0 J/(mol K)
Rotational constants (GHz): 0.924, 0.426, 0.350